**Isomers, calculated (gas phase, 298.15 K)**

**C10H19ClN2O2S (±0.7 kcal/mol)**

isomer	ΔH relative to the lowest isomer listed (kcal/mol)
NS(=O)(=O)[C@H]1CC[C@H](C[C@H]2NCC[C@H]2Cl)C1	0.0
O=S(=O)(N[C@H]1CCCNC1)[C@H]1CC[C@H](Cl)C1	1.1

**C15H20N4O (±0.9 kcal/mol)**

isomer	ΔH relative to the lowest isomer listed (kcal/mol)
C#CN([C@H](C(C)=O)n1cccn1)[C@@H]1CN[C@@H]2CCC[C@@H]21	43.9
CCOc1cc(CCCc2ncccn2)cc(NN)c1	0.0

**C9H10F3N3O3S (±0.3 kcal/mol)**

isomer	ΔH relative to the lowest isomer listed (kcal/mol)
O=C(O[C@H]1CC[C@H](OC(F)(F)F)CN1)c1nncs1	0.8
O=C(O[C@H]1CC[C@@H](OC(F)(F)F)CN1)c1nncs1	0.0

**C13H18N2O2S (±0.3 kcal/mol)**

isomer	ΔH relative to the lowest isomer listed (kcal/mol)
O=C(O)[C@H]1CCC[C@@H](N[C@H]2CCc3cnsc32)C1	0.9
O=C(O)[C@H]1CCC[C@H](N[C@@H]2CCc3cnsc32)C1	1.0
O=C(O)[C@H]1CCC[C@@H](N[C@@H]2CCc3cnsc32)C1	0.0
O=C(O)[C@H]1CCC[C@H](N[C@H]2CCc3cnsc32)C1	0.3